Bond lengths and angles (calculated, isolated molecules, atoms numbered as in the SMILES, hydrogens last)

CCC/C=C/C(=O)CC(N)=O

| bond | length (Å) |
| --- | --- |
| C1-C2 | 1.521 |
| C2-C3 | 1.532 |
| C3-C4 | 1.492 |
| C4=C5 | 1.339 |
| C5-C6 | 1.470 |
| C6=O7 | 1.220 |
| C6-C8 | 1.518 |
| C8-C9 | 1.522 |
| C9-N10 | 1.356 |
| C9=O11 | 1.215 |
| C1-H12 | 1.091 |
| C1-H13 | 1.089 |
| C1-H14 | 1.090 |
| C2-H15 | 1.091 |
| C2-H16 | 1.092 |
| C3-H17 | 1.093 |
| C3-H18 | 1.092 |
| C4-H19 | 1.086 |
| C5-H20 | 1.083 |
| C8-H21 | 1.088 |
| C8-H22 | 1.084 |
| N10-H23 | 1.004 |
| N10-H24 | 1.005 |

| angle | value (degrees) |
| --- | --- |
| C1-C2-C3 | 112.7 |
| C2-C3-C4 | 111.8 |
| C3-C4-C5 | 124.6 |
| C4-C5-C6 | 123.7 |
| C5-C6-O7 | 120.9 |
| C5-C6-C8 | 119.4 |
| O7-C6-C8 | 119.6 |
| C6-C8-C9 | 109.6 |
| C8-C9-N10 | 113.8 |
| C8-C9-O11 | 122.5 |
| N10-C9-O11 | 123.6 |

COC[C@H](CC=O)c1ccc([N+](=O)[O-])cc1

| bond | length (Å) |
| --- | --- |
| C1-O2 | 1.411 |
| O2-C3 | 1.413 |
| C3-C4 | 1.527 |
| C4-C5 | 1.528 |
| C5-C6 | 1.502 |
| C6=O7 | 1.208 |
| C4-C8 | 1.510 |
| C8:C9 | 1.395 |
| C9:C10 | 1.389 |
| C10:C11 | 1.384 |
| C11-N12 | 1.467 |
| N12=O13 | 1.222 |
| N12-O14 | 1.222 |
| C11:C15 | 1.387 |
| C15:C16 | 1.387 |
| C16:C8 | 1.399 |
| C1-H17 | 1.094 |
| C1-H18 | 1.094 |
| C1-H19 | 1.086 |
| C3-H20 | 1.096 |
| C3-H21 | 1.093 |
| C4-H22 | 1.092 |
| C5-H23 | 1.095 |
| C5-H24 | 1.092 |
| C6-H25 | 1.105 |
| C9-H26 | 1.082 |
| C10-H27 | 1.078 |
| C15-H28 | 1.078 |
| C16-H29 | 1.080 |

| angle | value (degrees) |
| --- | --- |
| C1-O2-C3 | 111.2 |
| O2-C3-C4 | 109.7 |
| C3-C4-C5 | 111.6 |
| C3-C4-C8 | 112.5 |
| C5-C4-C8 | 110.7 |
| C4-C5-C6 | 114.3 |
| C5-C6-O7 | 124.7 |
| C4-C8-C9 | 119.9 |
| C4-C8-C16 | 121.3 |
| C9-C8-C16 | 118.8 |
| C8-C9-C10 | 121.3 |
| C9-C10-C11 | 118.3 |
| C10-C11-N12 | 118.9 |
| C10-C11-C15 | 122.2 |

O=C(O)[C@H](CS)Cc1ccccc1

| bond | length (Å) |
| --- | --- |
| O1=C2 | 1.205 |
| C2-O3 | 1.349 |
| C2-C4 | 1.510 |
| C4-C5 | 1.524 |
| C5-S6 | 1.814 |
| C4-C7 | 1.539 |
| C7-C8 | 1.505 |
| C8:C9 | 1.394 |
| C9:C10 | 1.392 |
| C10:C11 | 1.390 |
| C11:C12 | 1.392 |
| C12:C13 | 1.389 |
| C13:C8 | 1.396 |
| O3-H14 | 0.966 |
| C4-H15 | 1.096 |
| C5-H16 | 1.087 |
| C5-H17 | 1.089 |
| S6-H18 | 1.337 |
| C7-H19 | 1.090 |
| C7-H20 | 1.089 |
| C9-H21 | 1.082 |
| C10-H22 | 1.081 |
| C11-H23 | 1.081 |
| C12-H24 | 1.081 |
| C13-H25 | 1.083 |

| angle | value (degrees) |
| --- | --- |
| O1-C2-O3 | 122.1 |
| O1-C2-C4 | 125.9 |
| O3-C2-C4 | 112.0 |
| C2-C4-C5 | 111.0 |
| C2-C4-C7 | 111.6 |
| C5-C4-C7 | 113.9 |
| C4-C5-S6 | 115.5 |
| C4-C7-C8 | 111.5 |
| C7-C8-C9 | 121.0 |
| C7-C8-C13 | 120.3 |
| C9-C8-C13 | 118.7 |
| C8-C9-C10 | 120.7 |
| C9-C10-C11 | 120.1 |
| C10-C11-C12 | 119.6 |

C1CC[C@H]2CN[C@H]3CC[C@@H]3[C@H]2OC1

| bond | length (Å) |
| --- | --- |
| C1-C2 | 1.524 |
| C2-C3 | 1.530 |
| C3-C4 | 1.525 |
| C4-C5 | 1.543 |
| C5-N6 | 1.477 |
| N6-C7 | 1.448 |
| C7-C8 | 1.543 |
| C8-C9 | 1.558 |
| C9-C10 | 1.543 |
| C10-C11 | 1.503 |
| C11-O12 | 1.417 |
| O12-C13 | 1.417 |
| C13-C1 | 1.516 |
| C11-C4 | 1.565 |
| C10-C7 | 1.518 |
| C1-H14 | 1.093 |
| C1-H15 | 1.092 |
| C2-H16 | 1.091 |
| C2-H17 | 1.095 |
| C3-H18 | 1.092 |
| C3-H19 | 1.093 |
| C4-H20 | 1.096 |
| C5-H21 | 1.090 |
| C5-H22 | 1.093 |
| N6-H23 | 1.010 |
| C7-H24 | 1.100 |
| C8-H25 | 1.089 |
| C8-H26 | 1.088 |
| C9-H27 | 1.090 |
| C9-H28 | 1.086 |
| C10-H29 | 1.093 |
| C11-H30 | 1.098 |
| C13-H31 | 1.090 |
| C13-H32 | 1.097 |

| angle | value (degrees) |
| --- | --- |
| C2-C1-C13 | 114.1 |
| C1-C2-C3 | 113.2 |
| C2-C3-C4 | 115.5 |
| C3-C4-C5 | 109.0 |
| C3-C4-C11 | 114.0 |
| C5-C4-C11 | 112.0 |
| C4-C5-N6 | 115.5 |
| C5-N6-C7 | 108.9 |
| N6-C7-C8 | 126.3 |
| N6-C7-C10 | 112.0 |
| C8-C7-C10 | 87.8 |
| C7-C8-C9 | 86.4 |
| C8-C9-C10 | 86.5 |
| C9-C10-C11 | 129.7 |

C1CC[C@H]2CN[C@H]3CC[C@@H]3[C@@H]2OC1

| bond | length (Å) |
| --- | --- |
| C1-C2 | 1.529 |
| C2-C3 | 1.532 |
| C3-C4 | 1.527 |
| C4-C5 | 1.541 |
| C5-N6 | 1.478 |
| N6-C7 | 1.451 |
| C7-C8 | 1.543 |
| C8-C9 | 1.558 |
| C9-C10 | 1.542 |
| C10-C11 | 1.511 |
| C11-O12 | 1.419 |
| O12-C13 | 1.414 |
| C13-C1 | 1.525 |
| C11-C4 | 1.554 |
| C10-C7 | 1.517 |
| C1-H14 | 1.093 |
| C1-H15 | 1.092 |
| C2-H16 | 1.093 |
| C2-H17 | 1.091 |
| C3-H18 | 1.094 |
| C3-H19 | 1.093 |
| C4-H20 | 1.094 |
| C5-H21 | 1.091 |
| C5-H22 | 1.094 |
| N6-H23 | 1.010 |
| C7-H24 | 1.097 |
| C8-H25 | 1.088 |
| C8-H26 | 1.089 |
| C9-H27 | 1.088 |
| C9-H28 | 1.087 |
| C10-H29 | 1.093 |
| C11-H30 | 1.098 |
| C13-H31 | 1.089 |
| C13-H32 | 1.099 |

| angle | value (degrees) |
| --- | --- |
| C2-C1-C13 | 114.0 |
| C1-C2-C3 | 114.9 |
| C2-C3-C4 | 114.9 |
| C3-C4-C5 | 110.0 |
| C3-C4-C11 | 113.8 |
| C5-C4-C11 | 112.4 |
| C4-C5-N6 | 115.3 |
| C5-N6-C7 | 109.0 |
| N6-C7-C8 | 126.1 |
| N6-C7-C10 | 111.4 |
| C8-C7-C10 | 87.8 |
| C7-C8-C9 | 86.4 |
| C8-C9-C10 | 86.4 |
| C9-C10-C11 | 130.0 |

NC[C@H]1CC[C@H](N)C[C@H]1C(F)(F)F

| bond | length (Å) |
| --- | --- |
| N1-C2 | 1.464 |
| C2-C3 | 1.529 |
| C3-C4 | 1.532 |
| C4-C5 | 1.525 |
| C5-C6 | 1.525 |
| C6-N7 | 1.465 |
| C6-C8 | 1.526 |
| C8-C9 | 1.529 |
| C9-C10 | 1.509 |
| C10-F11 | 1.343 |
| C10-F12 | 1.343 |
| C10-F13 | 1.341 |
| C9-C3 | 1.538 |
| N1-H14 | 1.013 |
| N1-H15 | 1.011 |
| C2-H16 | 1.091 |
| C2-H17 | 1.093 |
| C3-H18 | 1.094 |
| C4-H19 | 1.088 |
| C4-H20 | 1.091 |
| C5-H21 | 1.092 |
| C5-H22 | 1.093 |
| C6-H23 | 1.097 |
| N7-H24 | 1.012 |
| N7-H25 | 1.012 |
| C8-H26 | 1.092 |
| C8-H27 | 1.090 |
| C9-H28 | 1.092 |

| angle | value (degrees) |
| --- | --- |
| N1-C2-C3 | 110.1 |
| C2-C3-C4 | 112.8 |
| C2-C3-C9 | 113.9 |
| C4-C3-C9 | 107.6 |
| C3-C4-C5 | 112.2 |
| C4-C5-C6 | 112.4 |
| C5-C6-N7 | 109.3 |
| C5-C6-C8 | 110.6 |
| N7-C6-C8 | 108.7 |
| C6-C8-C9 | 111.2 |
| C8-C9-C10 | 110.3 |
| C8-C9-C3 | 112.4 |
| C10-C9-C3 | 114.3 |
| C9-C10-F11 | 113.4 |